Conformers, calculated (isolated molecules, atoms numbered as in the SMILES, hydrogens last, ±0.1 kcal/mol):

OB(O)[C@@H]1CCN[C@H](/C=C/Cn2cnc(S)n2)C1

| conformer | shape | ΔE (kcal/mol) |
| --- | --- | --- |
| 1 | H19-O1-B2-O3 -179°; O1-B2-O3-H20 -1°; O1-B2-C4-C5 -6°; N7-C8-C9-C10 121°; C9-C10-C11-N12 120°; B2 on C4 equatorial; C9 on C8 equatorial | 0.00 |
| 2 | H19-O1-B2-O3 179°; O1-B2-O3-H20 0°; O1-B2-C4-C5 131°; N7-C8-C9-C10 122°; C9-C10-C11-N12 121°; B2 on C4 equatorial; C9 on C8 equatorial | 0.18 |
| 3 | H19-O1-B2-O3 1°; O1-B2-O3-H20 -1°; O1-B2-C4-C5 -21°; N7-C8-C9-C10 123°; C9-C10-C11-N12 123°; B2 on C4 equatorial; C9 on C8 equatorial | 2.55 |
| 4 | H19-O1-B2-O3 0°; O1-B2-O3-H20 1°; O1-B2-C4-C5 10°; N7-C8-C9-C10 -12°; C9-C10-C11-N12 2°; B2 on C4 equatorial; C9 on C8 equatorial | 2.85 |
| 5 | H19-O1-B2-O3 1°; O1-B2-O3-H20 -1°; O1-B2-C4-C5 -25°; N7-C8-C9-C10 -10°; C9-C10-C11-N12 -116°; B2 on C4 equatorial; C9 on C8 equatorial | 2.95 |

CCC[C@@H](F)[SiH3]

| conformer | shape | ΔE (kcal/mol) |
| --- | --- | --- |
| 1 | C1-C2-C3-C4 -180°; C2-C3-C4-F5 62° | 0.00 |
| 2 | C1-C2-C3-C4 64°; C2-C3-C4-F5 58° | 0.36 |
| 3 | C1-C2-C3-C4 -60°; C2-C3-C4-F5 -179° | 1.04 |
| 4 | C1-C2-C3-C4 -66°; C2-C3-C4-F5 72° | 1.32 |
| 5 | C1-C2-C3-C4 65°; C2-C3-C4-F5 150° | 2.76 |